Calculated conformers (gas phase, atoms numbered as in the SMILES, hydrogens last, ±0.4 kJ/mol):

CN[C@]1(Cl)C[C@@](NN)(C(=O)O)[C@]2(S(C)(=O)=O)CCCC[C@H]12

| conformer | shape | relative energy (kJ/mol) |
| --- | --- | --- |
| 1 | C1-N2-C3-Cl4 61°; C5-C6-N7-N8 61°; C6-N7-N8-H29 -152°; C5-C6-C9-O10 29°; C6-C9-O11-H31 -175°; C6 on C12 equatorial; S13 on C12 axial; C3 on C21 axial | 0.00 |
| 2 | C1-N2-C3-Cl4 59°; C5-C6-N7-N8 57°; C6-N7-N8-H29 84°; C5-C6-C9-O10 27°; C6-C9-O11-H31 -174°; C6 on C12 equatorial; S13 on C12 axial; C3 on C21 axial | 0.92 |
| 3 | C1-N2-C3-Cl4 61°; C5-C6-N7-N8 63°; C6-N7-N8-H29 -151°; C5-C6-C9-O10 -154°; C6-C9-O11-H31 176° | 7.39 |
| 4 | C1-N2-C3-Cl4 61°; C5-C6-N7-N8 61°; C6-N7-N8-H29 44°; C5-C6-C9-O10 -134°; C6-C9-O11-H31 177°; C6 on C12 equatorial; S13 on C12 axial; C3 on C21 axial; hydrogen bond N7-H···O16 2.23 Å; hydrogen bond N8-H···O10 2.28 Å | 9.00 |
| 5 | C1-N2-C3-Cl4 -42°; C5-C6-N7-N8 58°; C6-N7-N8-H29 144°; C5-C6-C9-O10 26°; C6-C9-O11-H31 -175°; C6 on C12 equatorial; S13 on C12 axial; C3 on C21 axial | 18.09 |

CCO[C@H]1CCC[C@H]2CCO[C@H]21

| conformer | shape | relative energy (kJ/mol) |
| --- | --- | --- |
| 1 | C1-C2-O3-C4 179°; C2-O3-C4-C5 141°; O3 on C4 axial; C9 on C8 axial; O11 on C12 equatorial | 0.00 |
| 2 | C1-C2-O3-C4 -170°; C2-O3-C4-C5 177°; O3 on C4 equatorial; C9 on C8 equatorial; O11 on C12 axial | 1.13 |
| 3 | C1-C2-O3-C4 -80°; C2-O3-C4-C5 140°; O3 on C4 axial; C9 on C8 axial; O11 on C12 equatorial | 3.94 |
| 4 | C1-C2-O3-C4 174°; C2-O3-C4-C5 73°; O3 on C4 equatorial; C9 on C8 equatorial; O11 on C12 axial | 4.28 |
| 5 | C1-C2-O3-C4 -63°; C2-O3-C4-C5 -176°; O3 on C4 equatorial; C9 on C8 equatorial; O11 on C12 axial | 6.40 |

CCO[C@H]1CCC[C@H]2CCO[C@@H]21

| conformer | shape | relative energy (kJ/mol) |
| --- | --- | --- |
| 1 | C1-C2-O3-C4 -173°; C2-O3-C4-C5 161°; O3 on C4 equatorial; C9 on C8 equatorial; O11 on C12 equatorial | 0.00 |
| 2 | C1-C2-O3-C4 -84°; C2-O3-C4-C5 156°; O3 on C4 equatorial; C9 on C8 equatorial; O11 on C12 equatorial | 4.51 |
| 3 | C1-C2-O3-C4 -61°; C2-O3-C4-C5 176°; O3 on C4 equatorial; C9 on C8 equatorial; O11 on C12 equatorial | 5.53 |
| 4 | C1-C2-O3-C4 -180°; C2-O3-C4-C5 87°; O3 on C4 equatorial; C9 on C8 equatorial; O11 on C12 equatorial | 6.60 |
| 5 | C1-C2-O3-C4 77°; C2-O3-C4-C5 121°; O3 on C4 equatorial; C9 on C8 equatorial; O11 on C12 equatorial | 8.79 |

CCO[C@H]1CCC[C@@H]2CCO[C@H]21

| conformer | shape | relative energy (kJ/mol) |
| --- | --- | --- |
| 1 | C1-C2-O3-C4 -177°; C2-O3-C4-C5 154°; O3 on C4 axial; C9 on C8 equatorial; O11 on C12 equatorial | 0.00 |
| 2 | C1-C2-O3-C4 -85°; C2-O3-C4-C5 152°; O3 on C4 axial; C9 on C8 equatorial; O11 on C12 equatorial | 3.97 |
| 3 | C1-C2-O3-C4 -178°; C2-O3-C4-C5 88°; O3 on C4 axial; C9 on C8 equatorial; O11 on C12 equatorial | 4.64 |
| 4 | C1-C2-O3-C4 77°; C2-O3-C4-C5 121°; O3 on C4 axial; C9 on C8 equatorial; O11 on C12 equatorial | 6.90 |
| 5 | C1-C2-O3-C4 -60°; C2-O3-C4-C5 171°; O3 on C4 axial; C9 on C8 equatorial; O11 on C12 equatorial | 7.30 |

CS[C@H]1COc2ccccc2C1

| conformer | shape | relative energy (kJ/mol) |
| --- | --- | --- |
| 1 | C1-S2-C3-C4 76° | 0.00 |
| 2 | C1-S2-C3-C4 174° | 4.03 |
| 3 | C1-S2-C3-C4 57° | 7.20 |
| 4 | C1-S2-C3-C4 167° | 7.33 |
| 5 | C1-S2-C3-C4 -76° | 7.40 |

O=C(NS(=O)(=O)c1nc([N+](=O)[O-])ns1)OCCO

| conformer | shape | relative energy (kJ/mol) |
| --- | --- | --- |
| 1 | O1-C2-N3-S4 -173°; C2-N3-S4-O5 166°; N3-S4-C7-N8 44°; N8-C9-N10-O11 -142°; O1-C2-O15-C16 5° | 0.00 |
| 2 | O1-C2-N3-S4 171°; C2-N3-S4-O5 61°; N3-S4-C7-N8 -42°; N8-C9-N10-O11 148°; O1-C2-O15-C16 -5° | 0.28 |
| 3 | O1-C2-N3-S4 164°; C2-N3-S4-O5 61°; N3-S4-C7-N8 -42°; N8-C9-N10-O11 -149°; O1-C2-O15-C16 -7° | 1.03 |
| 4 | O1-C2-N3-S4 -167°; C2-N3-S4-O5 41°; N3-S4-C7-N8 -51°; N8-C9-N10-O11 -161°; O1-C2-O15-C16 14°; hydrogen bond O18-H···O5 2.30 Å | 4.47 |
| 5 | O1-C2-N3-S4 19°; C2-N3-S4-O5 159°; N3-S4-C7-N8 39°; N8-C9-N10-O11 159°; O1-C2-O15-C16 -3°; hydrogen bond O18-H···O1 1.95 Å | 5.13 |